Calculated positions (Å) and forces (eV/Å, ±0.009), a distorted molecule. Atoms in the order of the SMILES, hydrogens last

## N#Cc1ccc(COCOCCC(=O)O)cc1

Energy above the relaxed shape: 2.960 eV

30
positions, forces
N 0.385 -0.150 6.246 0.259 -0.015 1.411
C 0.056 -0.323 5.161 0.266 0.468 -0.208
C -0.242 -0.388 3.802 -1.706 -1.944 -2.576
C -0.739 -1.618 3.214 1.597 -1.764 9.928
C -1.072 -1.818 2.023 -2.257 1.748 -7.803
C -1.034 -0.645 1.050 0.649 -3.928 4.821
C -1.476 -0.828 -0.248 4.861 2.387 -4.837
O -0.610 -1.737 -1.019 0.498 -2.423 -0.375
C 0.822 -1.605 -1.050 -3.000 4.541 5.775
O 1.095 -0.341 -1.516 1.225 1.512 -0.078
C 0.773 -0.084 -2.871 0.526 -0.251 0.660
C 1.199 1.295 -3.245 -0.554 0.655 1.625
C 0.419 2.348 -2.503 -2.031 0.207 0.365
O -0.686 2.194 -1.971 2.135 0.293 -0.849
O 1.017 3.568 -2.566 -1.427 0.015 0.690
C -0.500 0.470 1.508 0.016 3.291 2.422
C -0.241 0.645 2.937 2.736 2.681 -0.066
H -0.878 -2.461 4.057 0.338 1.596 -2.183
H -1.567 -2.692 1.643 0.188 -0.452 0.121
H -2.386 -1.237 -0.387 -3.114 -0.979 -0.447
H -1.221 0.139 -0.790 -1.584 -0.719 0.520
H 1.229 -1.552 0.087 -0.703 -0.482 -2.543
H 1.285 -2.301 -1.593 1.088 -3.262 -2.185
H 1.336 -0.765 -3.477 0.001 -0.688 -0.621
H -0.283 -0.184 -2.983 -0.754 -0.258 -0.448
H 2.215 1.520 -3.018 1.003 -0.242 0.020
H 1.046 1.460 -4.278 -0.173 0.193 -1.167
H 0.330 4.160 -2.157 1.037 -0.524 -0.459
H -0.513 1.383 0.909 0.293 -0.374 -0.030
H 0.277 1.585 3.400 -1.414 -1.284 -1.486